Conformers, computed (gas phase, atoms numbered as in the SMILES, hydrogens last, machine-learned potential, ±0.1 kcal/mol)

C[C@H]([C@@H]1CCC[C@H](S(=O)(=O)C2CCSCC2)C1)C(C)(C)C

conformer: shape, relative energy (kcal/mol)
- 1: C1-C2-C3-C4 61°; C6-C7-S8-O9 -67°; C7-S8-C11-C12 -45°; C1-C2-C18-C19 -77°; C2 on C3 equatorial; S8 on C7 equatorial; S8 on C11 equatorial, 0.00
- 2: C1-C2-C3-C4 87°; C6-C7-S8-O9 -151°; C7-S8-C11-C12 177°; C1-C2-C18-C19 -46°; C2 on C3 equatorial; S8 on C7 equatorial; S8 on C11 equatorial, 0.86
- 3: C1-C2-C3-C4 -78°; C6-C7-S8-O9 -64°; C7-S8-C11-C12 179°; C1-C2-C18-C19 -71°; C2 on C3 equatorial; S8 on C7 equatorial; S8 on C11 equatorial, 1.59
- 4: C1-C2-C3-C4 -77°; C6-C7-S8-O9 173°; C7-S8-C11-C12 59°; C1-C2-C18-C19 -71°; C2 on C3 equatorial; S8 on C7 equatorial; S8 on C11 equatorial, 1.70
- 5: C1-C2-C3-C4 -77°; C6-C7-S8-O9 -150°; C7-S8-C11-C12 178°; C1-C2-C18-C19 -71°; C2 on C3 equatorial; S8 on C7 equatorial; S8 on C11 equatorial, 3.92

CN(C)c1n[nH]cc1C[C@H]1CCO1

- 1: C1-N2-C4-N5 16°; C7-C8-C9-C10 -73°; C8-C9-C10-C11 -47°, 0.00
- 2: C1-N2-C4-N5 119°; C7-C8-C9-C10 32°; C8-C9-C10-C11 -171°, 0.28
- 3: C1-N2-C4-N5 115°; C7-C8-C9-C10 -65°; C8-C9-C10-C11 -42°, 0.37
- 4: C1-N2-C4-N5 -126°; C7-C8-C9-C10 -119°; C8-C9-C10-C11 72°, 0.72

CC(C)OC(=O)[C@]12CCC[C@H]1N[C@@H]1CCC[C@]12C(N)=O

- 1: C1-C2-O4-C5 -83°; C2-O4-C5-O6 5°; O4-C5-C7-C8 -85°; C16-C17-C18-N19 -168°; C17-C18-N19-H43 27°; hydrogen bond N19-H···N12 1.99 Å, 0.00
- 2: C1-C2-O4-C5 148°; C2-O4-C5-O6 8°; O4-C5-C7-C8 -64°; C16-C17-C18-N19 -140°; C17-C18-N19-H43 -1°; hydrogen bond N19-H···N12 1.98 Å, 1.33
- 3: C1-C2-O4-C5 -161°; C2-O4-C5-O6 4°; O4-C5-C7-C8 -68°; C16-C17-C18-N19 -148°; C17-C18-N19-H43 180°; hydrogen bond N19-H···N12 1.97 Å, 1.63
- 4: C1-C2-O4-C5 158°; C2-O4-C5-O6 -3°; O4-C5-C7-C8 92°; C16-C17-C18-N19 -171°; C17-C18-N19-H43 172°; hydrogen bond N19-H···N12 1.99 Å, 2.80

CC(C)OC(=O)[C@]12CCC[C@@H]1N[C@@H]1CCC[C@]12C(N)=O

- 1: C1-C2-O4-C5 153°; C2-O4-C5-O6 7°; O4-C5-C7-C8 -76°; C16-C17-C18-N19 -158°; C17-C18-N19-H43 7°; hydrogen bond N19-H···N12 2.09 Å, 0.00
- 2: C1-C2-O4-C5 79°; C2-O4-C5-O6 2°; O4-C5-C7-C8 -75°; C16-C17-C18-N19 -157°; C17-C18-N19-H43 179°; hydrogen bond N19-H···N12 2.07 Å, 0.46
- 3: C1-C2-O4-C5 65°; C2-O4-C5-O6 4°; O4-C5-C7-C8 -71°; C16-C17-C18-N19 -154°; C17-C18-N19-H43 1°; hydrogen bond N19-H···N12 2.07 Å, 2.91

C#C[C@H]1CCOCC[C@H](Br)[C@@H]1[C@H](C)c1coc(O)n1

- 1: C9-C11-C12-C13 167°; C11-C12-C14-C15 -122°; O16-C17-O18-H37 -179°, 0.00
- 2: C9-C11-C12-C13 160°; C11-C12-C14-C15 -123°; O16-C17-O18-H37 -1°, 0.81
- 3: C9-C11-C12-C13 176°; C11-C12-C14-C15 -123°; O16-C17-O18-H37 -179°, 1.08
- 4: C9-C11-C12-C13 67°; C11-C12-C14-C15 -91°; O16-C17-O18-H37 178°, 1.58
- 5: C9-C11-C12-C13 167°; C11-C12-C14-C15 -123°; O16-C17-O18-H37 -1°, 1.64

Cc1ncnc(CC[C@H]2CC[C@H]3CCC[C@H]23)n1

- 1: N5-C6-C7-C8 -110°; C6-C7-C8-C9 60°; C7-C8-C9-C10 62°, 0.00
- 2: N5-C6-C7-C8 -106°; C6-C7-C8-C9 63°; C7-C8-C9-C10 61°, 0.02
- 3: N5-C6-C7-C8 -50°; C6-C7-C8-C9 -59°; C7-C8-C9-C10 -180°, 0.04
- 4: N5-C6-C7-C8 -89°; C6-C7-C8-C9 178°; C7-C8-C9-C10 64°, 0.28
- 5: N5-C6-C7-C8 89°; C6-C7-C8-C9 178°; C7-C8-C9-C10 64°, 0.29